# Bonds broken and formed, calculated (isolated molecules, 298.15 K, bond dissociation enthalpies in kJ/mol, from a machine-learned potential, ±1.9 kJ/mol)

CSCCCC#N + C (methane) → CC (ethane) + N#CCCCS: ΔH 4 kJ/mol
  broken: C-S in CSCCCC#N 307, C-H in C (methane) 438
  formed: C-C in CC (ethane) 377, S-H in N#CCCCS 364

CSCCCCl + F (hydrogen fluoride) → CSC(F)CCCl + [H][H] (hydrogen): ΔH 74 kJ/mol
  broken: C-H in CSCCCCl 388, F-H in F (hydrogen fluoride) 570
  formed: C-F in CSC(F)CCCl 449, H-H in [H][H] (hydrogen) 435

CSCCCc1ccccc1 + ClCl (chlorine) → CSC(Cl)CCc1ccccc1 + Cl (hydrogen chloride): ΔH -129 kJ/mol
  broken: C-H in CSCCCc1ccccc1 389, Cl-Cl in ClCl (chlorine) 242
  formed: C-Cl in CSC(Cl)CCc1ccccc1 329, H-Cl in Cl (hydrogen chloride) 431

CSCCCl + C (methane) → CCCSC + Cl (hydrogen chloride): ΔH -12 kJ/mol
  broken: C-Cl in CSCCCl 351, C-H in C (methane) 438
  formed: C-C in CCCSC 370, Cl-H in Cl (hydrogen chloride) 431

CSCCc1ccc(F)cc1 + Br (hydrogen bromide) → Fc1ccc(CBr)cc1 + CSC (dimethyl sulfide): ΔH 22 kJ/mol
  broken: C-C in CSCCc1ccc(F)cc1 293, Br-H in Br (hydrogen bromide) 365
  formed: C-Br in Fc1ccc(CBr)cc1 245, C-H in CSC (dimethyl sulfide) 391